# Electron affinities of radicals (calculated, gas phase, 298.15 K, machine-learned potential, ±2 kJ/mol)

radical,anion,electron affinity (kJ/mol)
N#Cc1cccc(C(=O)[CH]Br)c1,N#Cc1cccc(C(=O)[CH-]Br)c1,268
N#Cc1cccc(C(=O)[CH]C(N)=O)c1,N#Cc1cccc(C(=O)[CH-]C(N)=O)c1,324
N#Cc1cccc(C(=O)CC([NH])=O)c1,N#Cc1cccc(C(=O)CC([NH-])=O)c1,351
N#Cc1cccc(C(=O)[CH]CO)c1,N#Cc1cccc(C(=O)[CH-]CO)c1,270
N#Cc1cccc(C(=O)CC[O])c1,N#Cc1cccc(C(=O)CC[O-])c1,271
N#Cc1cccc(C(=O)[CH]Cc2ccccc2)c1,N#Cc1cccc(C(=O)[CH-]Cc2ccccc2)c1,248